Calculated reaction enthalpies from bond strengths (gas phase, 298.15 K, bond dissociation enthalpies in kJ/mol, ±2 kJ/mol)

CC(C)c1cocn1 + N → CC(C)c1coc(N)n1 + [H][H]
Broken: C-H in CC(C)c1cocn1 495, N-H in N 449
Formed: C-N in CC(C)c1coc(N)n1 480, H-H in [H][H] 435
ΔH = 944 - 915 = 29 kJ/mol

CC(C)c1nc(N)co1 + Cl → CCl + CCc1nc(N)co1
Broken: C-C in CC(C)c1nc(N)co1 311, Cl-H in Cl 431
Formed: C-Cl in CCl 350, C-H in CCc1nc(N)co1 356
ΔH = 742 - 706 = 36 kJ/mol

CCc1coc(C)n1 + Cl → Cc1nc(CCl)co1 + C
Broken: C-C in CCc1coc(C)n1 329, Cl-H in Cl 431
Formed: C-Cl in Cc1nc(CCl)co1 299, C-H in C 438
ΔH = 760 - 737 = 23 kJ/mol

CCc1coc(CC)n1 + OO → CCO + CCc1nc(O)co1
Broken: C-C in CCc1coc(CC)n1 461, O-O in OO 210
Formed: C-O in CCO 393, C-O in CCc1nc(O)co1 491
ΔH = 671 - 884 = -213 kJ/mol

CCc1coc(CO)n1 + CCl → CCc1coc(C)n1 + OCCl
Broken: C-C in CCc1coc(CO)n1 453, C-Cl in CCl 350
Formed: C-C in CCc1coc(C)n1 473, C-Cl in OCCl 348
ΔH = 803 - 821 = -18 kJ/mol

CCc1coc(SC)n1 + ClCl → CSc1nc(C(C)Cl)co1 + Cl
Broken: C-H in CCc1coc(SC)n1 368, Cl-Cl in ClCl 242
Formed: C-Cl in CSc1nc(C(C)Cl)co1 303, H-Cl in Cl 431
ΔH = 610 - 734 = -124 kJ/mol

CCc1cocn1 + OO → Oc1cocn1 + CCO
Broken: C-C in CCc1cocn1 463, O-O in OO 210
Formed: C-O in Oc1cocn1 493, C-O in CCO 393
ΔH = 673 - 886 = -213 kJ/mol